**Bond strengths of OCc1cocc1CO, calculated (gas phase, 298.15 K, ±0.5 kcal/mol)**

bond,radicals formed,bond dissociation enthalpy (kcal/mol)
C-H,OCc1[c]occ1CO + [H],120.1
C-C,[CH2]O + OCc1[c]coc1,109.4
O-H,[O]Cc1cocc1CO + [H],106.9
C-O,[OH] + [CH2]c1cocc1CO,84.6
C-H,O[CH]c1cocc1CO + [H],84.3